Tautomers, calculated (gas phase, 298.15 K, ±0.5 kcal/mol)

| tautomer A | tautomer B | ΔH (A to B) (kcal/mol) | ΔG (A to B) (kcal/mol) |
| --- | --- | --- | --- |
| CC(=O)N1CC([N+](=O)[O-])CC1=O | CC(=O)N1CC(=[N+]([O-])O)CC1=O | 10.5 | 10.1 |
| CC(=O)N1CC([N+](=O)[O-])CC1=O | C=C(O)N1CC(=[N+]([O-])O)CC1=O | 27.3 | 27.6 |
| CC(=O)N1CC([N+](=O)[O-])CC1=O | C=C(O)N1CC([N+](=O)[O-])CC1=O | 17.7 | 18.3 |
| CC(=O)N1CC([N+](=O)[O-])CC1=O | C=C(O)N1CC(=[N+]([O-])O)C=C1O | 48.0 | 47.4 |